Bond dissociation enthalpy by substituent, calculated (isolated molecules, 298.15 K, machine-learned potential, ±0.5 kcal/mol):

substituent,molecule,product,bond dissociation enthalpy (kcal/mol)
methoxy,C=CCCC(=N)OCOC,C=CCCC(=[N])OCOC + [H],98.3
dimethylamino,C=CCCC(=N)OCN(C)C,C=CCCC(=[N])OCN(C)C + [H],97.6
cyanomethyl,C=CCCC(=N)OCCC#N,C=CCCC(=[N])OCCC#N + [H],98.8
carboxy,C=CCCC(=N)OCC(=O)O,C=CCCC(=[N])OCC(=O)O + [H],99.5
trimethylsilyl,C=CCCC(=N)OC[Si](C)(C)C,C=CCCC(=[N])OC[Si](C)(C)C + [H],97.8

substituent,molecule,product,bond dissociation enthalpy (kcal/mol)
dimethylamino,CN(C)CNC(=O)CC(=O)OO,CN(C)CNC(=O)[CH]C(=O)OO + [H],93.4
phenyl,O=C(CC(=O)OO)NCc1ccccc1,O=C([CH]C(=O)OO)NCc1ccccc1 + [H],93.2
amino,NCNC(=O)CC(=O)OO,NCNC(=O)[CH]C(=O)OO + [H],93.1
hydroxymethyl,O=C(CC(=O)OO)NCCO,O=C([CH]C(=O)OO)NCCO + [H],94.2
ethyl,CCCNC(=O)CC(=O)OO,CCCNC(=O)[CH]C(=O)OO + [H],93.1

substituent,molecule,product,bond dissociation enthalpy (kcal/mol)
methylthio,CSC1CCN(F)C1,CS[C]1CCN(F)C1 + [H],92.1
acetamido,CC(=O)NC1CCN(F)C1,CC(=O)N[C]1CCN(F)C1 + [H],94.6
phenyl,FN1CCC(c2ccccc2)C1,FN1CC[C](c2ccccc2)C1 + [H],84.9
aminomethyl,NCC1CCN(F)C1,NC[C]1CCN(F)C1 + [H],97.0
ethynyl,C#CC1CCN(F)C1,C#C[C]1CCN(F)C1 + [H],86.2